## Proton affinities (calculated, gas phase, 298.15 K, ±0.5 kcal/mol)

### C=CC=CC=NCCO

{"ion_formed": "C=CC=CC=[NH+]CCO", "atom": "N", "proton_affinity_kcal_per_mol": 232.7}

### C=CC=CC=NN(C)C

{"ion_formed": "C=CC=CC=[NH+]N(C)C", "atom": "N", "proton_affinity_kcal_per_mol": 225.4}
{"ion_formed": "C=CC=CC=N[NH+](C)C", "atom": "N", "proton_affinity_kcal_per_mol": 224.7}